Calculated bond dissociation enthalpy by substituent (isolated molecules, 298.15 K, from a machine-learned potential, ±2 kJ/mol)

substituent: molecule; product; bond dissociation enthalpy (kJ/mol)
dimethylamino: COC(N)C(=O)OCN(C)C; CO[CH]N + CN(C)CO[C]=O; 352.9
methoxy: COCOC(=O)C(N)OC; COCO[C]=O + CO[CH]N; 353.1
amino: COC(N)C(=O)OCN; CO[CH]N + NCO[C]=O; 354.4
methylthio: COC(N)C(=O)OCSC; CO[CH]N + CSCO[C]=O; 357.5
ethyl: CCCOC(=O)C(N)OC; CCCO[C]=O + CO[CH]N; 358.8
methyl: CCOC(=O)C(N)OC; CCO[C]=O + CO[CH]N; 358.9
vinyl: C=CCOC(=O)C(N)OC; C=CCO[C]=O + CO[CH]N; 359.4
aminomethyl: COC(N)C(=O)OCCN; CO[CH]N + NCCO[C]=O; 359.9
tert-butyl: COC(N)C(=O)OCC(C)(C)C; CO[CH]N + CC(C)(C)CO[C]=O; 360.0
fluoro: COC(N)C(=O)OCF; CO[CH]N + O=[C]OCF; 360.0
cyclopropyl: COC(N)C(=O)OCC1CC1; CO[CH]N + O=[C]OCC1CC1; 360.0
isopropyl: COC(N)C(=O)OCC(C)C; CO[CH]N + CC(C)CO[C]=O; 360.1
acetoxy: COC(N)C(=O)OCOC(C)=O; CO[CH]N + CC(=O)OCO[C]=O; 360.2
H: COC(=O)C(N)OC; CO[C]=O + CO[CH]N; 360.3
phenyl: COC(N)C(=O)OCc1ccccc1; CO[CH]N + O=[C]OCc1ccccc1; 362.1
ethynyl: C#CCOC(=O)C(N)OC; C#CCO[C]=O + CO[CH]N; 362.2
benzyl: COC(N)C(=O)OCCc1ccccc1; CO[CH]N + O=[C]OCCc1ccccc1; 362.4
hydroxymethyl: COC(N)C(=O)OCCO; CO[CH]N + O=[C]OCCO; 362.5
chloro: COC(N)C(=O)OCCl; CO[CH]N + O=[C]OCCl; 363.5
mercapto: COC(N)C(=O)OCS; CO[CH]N + O=[C]OCS; 363.7
hydroxy: COC(N)C(=O)OCO; CO[CH]N + O=[C]OCO; 364.1
acetamido: COC(N)C(=O)OCNC(C)=O; CO[CH]N + CC(=O)NCO[C]=O; 364.7
bromo: COC(N)C(=O)OCBr; CO[CH]N + O=[C]OCBr; 365.3
trifluoromethyl: COC(N)C(=O)OCC(F)(F)F; CO[CH]N + O=[C]OCC(F)(F)F; 365.7
cyano: COC(N)C(=O)OCC#N; CO[CH]N + N#CCO[C]=O; 368.8
formyl: COC(N)C(=O)OCC=O; CO[CH]N + O=[C]OCC=O; 369.2
carbamoyl: COC(N)C(=O)OCC(N)=O; CO[CH]N + NC(=O)CO[C]=O; 369.3
methoxycarbonyl: COC(=O)COC(=O)C(N)OC; COC(=O)CO[C]=O + CO[CH]N; 369.4
acetyl: COC(N)C(=O)OCC(C)=O; CO[CH]N + CC(=O)CO[C]=O; 369.5
carboxy: COC(N)C(=O)OCC(=O)O; CO[CH]N + O=[C]OCC(=O)O; 369.7
methylsulfonyl: COC(N)C(=O)OCS(C)(=O)=O; CO[CH]N + CS(=O)(=O)CO[C]=O; 369.9
nitro: COC(N)C(=O)OC[N+](=O)[O-]; CO[CH]N + O=[C]OC[N+](=O)[O-]; 375.0

vinyl: C#CC1CC(=O)N(C=C)C1; C#C[C]1CC(=O)N(C=C)C1 + [H]; 360.3
methyl: C#CC1CC(=O)N(C)C1; C#C[C]1CC(=O)N(C)C1 + [H]; 361.0
dimethylamino: C#CC1CC(=O)N(N(C)C)C1; C#C[C]1CC(=O)N(N(C)C)C1 + [H]; 361.2
benzyl: C#CC1CC(=O)N(Cc2ccccc2)C1; C#C[C]1CC(=O)N(Cc2ccccc2)C1 + [H]; 361.4
isopropyl: C#CC1CC(=O)N(C(C)C)C1; C#C[C]1CC(=O)N(C(C)C)C1 + [H]; 361.4
ethyl: C#CC1CC(=O)N(CC)C1; C#C[C]1CC(=O)N(CC)C1 + [H]; 361.5
H: C#CC1CNC(=O)C1; C#C[C]1CNC(=O)C1 + [H]; 361.7
carboxy: C#CC1CC(=O)N(C(=O)O)C1; C#C[C]1CC(=O)N(C(=O)O)C1 + [H]; 361.7
carbamoyl: C#CC1CC(=O)N(C(N)=O)C1; C#C[C]1CC(=O)N(C(N)=O)C1 + [H]; 361.8
formyl: C#CC1CC(=O)N(C=O)C1; C#C[C]1CC(=O)N(C=O)C1 + [H]; 361.9
acetyl: C#CC1CC(=O)N(C(C)=O)C1; C#C[C]1CC(=O)N(C(C)=O)C1 + [H]; 361.9
ethynyl: C#CC1CC(=O)N(C#C)C1; C#C[C]1CC(=O)N(C#C)C1 + [H]; 362.1
aminomethyl: C#CC1CC(=O)N(CN)C1; C#C[C]1CC(=O)N(CN)C1 + [H]; 362.3
phenyl: C#CC1CC(=O)N(c2ccccc2)C1; C#C[C]1CC(=O)N(c2ccccc2)C1 + [H]; 362.4
cyclopropyl: C#CC1CC(=O)N(C2CC2)C1; C#C[C]1CC(=O)N(C2CC2)C1 + [H]; 362.4
methoxycarbonyl: C#CC1CC(=O)N(C(=O)OC)C1; C#C[C]1CC(=O)N(C(=O)OC)C1 + [H]; 362.5
tert-butyl: C#CC1CC(=O)N(C(C)(C)C)C1; C#C[C]1CC(=O)N(C(C)(C)C)C1 + [H]; 362.5
hydroxymethyl: C#CC1CC(=O)N(CO)C1; C#C[C]1CC(=O)N(CO)C1 + [H]; 362.7
methylthio: C#CC1CC(=O)N(SC)C1; C#C[C]1CC(=O)N(SC)C1 + [H]; 362.9
amino: C#CC1CC(=O)N(N)C1; C#C[C]1CC(=O)N(N)C1 + [H]; 362.9
cyano: C#CC1CC(=O)N(C#N)C1; C#C[C]1CC(=O)N(C#N)C1 + [H]; 363.0
mercapto: C#CC1CC(=O)N(S)C1; C#C[C]1CC(=O)N(S)C1 + [H]; 363.1
acetamido: C#CC1CC(=O)N(NC(C)=O)C1; C#C[C]1CC(=O)N(NC(C)=O)C1 + [H]; 363.4
methylsulfonyl: C#CC1CC(=O)N(S(C)(=O)=O)C1; C#C[C]1CC(=O)N(S(C)(=O)=O)C1 + [H]; 363.6
trifluoromethyl: C#CC1CC(=O)N(C(F)(F)F)C1; C#C[C]1CC(=O)N(C(F)(F)F)C1 + [H]; 363.8
methoxy: C#CC1CC(=O)N(OC)C1; C#C[C]1CC(=O)N(OC)C1 + [H]; 364.2
hydroxy: C#CC1CC(=O)N(O)C1; C#C[C]1CC(=O)N(O)C1 + [H]; 364.5
acetoxy: C#CC1CC(=O)N(OC(C)=O)C1; C#C[C]1CC(=O)N(OC(C)=O)C1 + [H]; 364.5
bromo: C#CC1CC(=O)N(Br)C1; C#C[C]1CC(=O)N(Br)C1 + [H]; 364.5
chloro: C#CC1CC(=O)N(Cl)C1; C#C[C]1CC(=O)N(Cl)C1 + [H]; 364.6
nitro: C#CC1CC(=O)N([N+](=O)[O-])C1; C#C[C]1CC(=O)N([N+](=O)[O-])C1 + [H]; 364.8
fluoro: C#CC1CC(=O)N(F)C1; C#C[C]1CC(=O)N(F)C1 + [H]; 365.7

trimethylsilyl: C[Si](C)(C)CC(CN)Oc1ccccc1; C[Si](C)(C)C[C](CN)Oc1ccccc1 + [H]; 396.9
chloro: NCC(CCl)Oc1ccccc1; NC[C](CCl)Oc1ccccc1 + [H]; 397.8
H: CC(CN)Oc1ccccc1; C[C](CN)Oc1ccccc1 + [H]; 402.8
propargyl: C#CCCC(CN)Oc1ccccc1; C#CCC[C](CN)Oc1ccccc1 + [H]; 404.0
trifluoromethyl: NCC(CC(F)(F)F)Oc1ccccc1; NC[C](CC(F)(F)F)Oc1ccccc1 + [H]; 404.4
fluoromethyl: NCC(CCF)Oc1ccccc1; NC[C](CCF)Oc1ccccc1 + [H]; 405.9